**Enthalpies of isomers, calculated (isolated molecules, 298.15 K)**

C12H12 (±0.2 kcal/mol)

isomer	relative enthalpy (kcal/mol)
C#CC/C=C/c1cccc(C)c1	0.0
C#CC/C=C\c1cccc(C)c1	1.8

C15H24ClN3O4S (±0.3 kcal/mol)

isomer	relative enthalpy (kcal/mol)
CC(C)c1cc(CCCO)c(/C(=N\O)S(N)(=O)=O)c(CN)c1CCl	0.0
CC(C)c1cc(CCCO)c(/C(=N/O)S(N)(=O)=O)c(CN)c1CCl	3.5

C9H14F5NO2 (±0.3 kcal/mol)

isomer	relative enthalpy (kcal/mol)
O[C@@H]1CCCCNC[C@@]1(OC(F)(F)F)C(F)F	0.0
O[C@@H]1CCCCNC[C@]1(OC(F)(F)F)C(F)F	0.0

C5H8ClNO3 (±0.2 kcal/mol)

isomer	relative enthalpy (kcal/mol)
CC(=O)OC/C(CCl)=N\O	0.0
CC(=O)OC/C(CCl)=N/O	0.5

C6H7NO4 (±0.2 kcal/mol)

isomer	relative enthalpy (kcal/mol)
CO[C@@H]1C(=O)NC(=O)[C@H]1C=O	0.0
CO[C@@H]1C(=O)NC(=O)[C@@H]1C=O	2.6

C14H13NO2S (±0.8 kcal/mol)

isomer	relative enthalpy (kcal/mol)
Nc1ccc([C@@H]2C(=O)OC[C@H]2c2cccs2)cc1	0.0
Nc1ccc(CC(=O)C(=O)Cc2cccs2)cc1	12.0
O=C(c1ncco1)[C@@H]1CCSc2ccccc2C1	15.8
CS(=O)(=O)c1cccc(/C=C/c2ccncc2)c1	24.7
N#Cc1ccc(COCOCc2cccs2)cc1	33.7
CS(=O)(=O)/C=C/C=C/C=C/c1ccc(C#N)cc1	46.7

C4H9NOSi (±0.17 kcal/mol)

isomer	relative enthalpy (kcal/mol)
C=CC/C([SiH3])=N/O	0.0
C=CC/C([SiH3])=N\O	1.1

C5H8O4S (±0.2 kcal/mol)

isomer	relative enthalpy (kcal/mol)
O=C(OO)[C@@H]1C[C@@H](S)CO1	0.0
O=C(OO)[C@@H]1C[C@H](S)CO1	0.1